**Electron affinities of radicals, computed (isolated molecules, 298.15 K, ±2 kJ/mol)**

radical: anion; electron affinity (kJ/mol)
COC[N]CC1CC1: COC[N-]CC1CC1; 129.2
COC(=O)CC(=O)[CH]S: COC(=O)CC(=O)[CH-]S; 186.3
CP(C)C(O)C(=O)[CH]O: CP(C)C(O)C(=O)[CH-]O; 187.6
O=S1(=O)[CH]CC=C1Cl: O=S1(=O)[CH-]CC=C1Cl; 204.0
CP(C)[C](O)C(=O)CO: CP(C)[C-](O)C(=O)CO; 207.3
C=C(C)C(Cl)CC[O]: C=C(C)C(Cl)CC[O-]; 211.7
CC([CH]S(C)(=O)=O)CS: CC([CH-]S(C)(=O)=O)CS; 222.0
COC(=O)CC(=O)C[S]: COC(=O)CC(=O)C[S-]; 254.6
CC(C[S])CS(C)(=O)=O: CC(C[S-])CS(C)(=O)=O; 257.2
CP(C)C(O)C(=O)C[O]: CP(C)C(O)C(=O)C[O-]; 268.1
CP(C)C([O])C(=O)CO: CP(C)C([O-])C(=O)CO; 269.9
COC(=O)[CH]C(=O)CS: COC(=O)[CH-]C(=O)CS; 294.7
CCCC=CC([O])=O: CCCC=CC(=O)[O-]; 324.8